Computed bonds broken and formed (gas phase, 298.15 K, bond dissociation enthalpies in kJ/mol, ±2 kJ/mol)

NCc1cnc(C(F)(F)F)nc1 + OO (hydrogen peroxide) → OC(F)(F)F + NCc1cnc(O)nc1
Broken: C-C in NCc1cnc(C(F)(F)F)nc1 434.2, O-O in OO (hydrogen peroxide) 209.5
Formed: C-O in OC(F)(F)F 479.6, C-O in NCc1cnc(O)nc1 493.1
ΔH = 643.7 - 972.7 = -329.0 kJ/mol

OB(O)CC(Cl)c1ccccc1 + Cl (hydrogen chloride) → OB(O)CC(Cl)c1ccccc1Cl + [H][H] (hydrogen)
Broken: C-H in OB(O)CC(Cl)c1ccccc1 472.8, Cl-H in Cl (hydrogen chloride) 431.1
Formed: C-Cl in OB(O)CC(Cl)c1ccccc1Cl 404.0, H-H in [H][H] (hydrogen) 435.4
ΔH = 903.9 - 839.4 = 64.5 kJ/mol